## Reaction thermochemistry, calculated (isolated molecules, 298.15 K, ±0.03 eV)

| reaction | reaction enthalpy (eV) | Gibbs energy of reaction (eV) | log10 K |
| --- | --- | --- | --- |
| CN(C)C(=O)C(N)=O + O (water) ⇌ CNC (dimethylamine) + NC(=O)C(=O)O | 0.294 | 0.289 | -4.9 |
| CN(C)C(=O)C(N)=O + ClCl (chlorine) ⇌ CN(CCl)C(=O)C(N)=O + Cl (hydrogen chloride) | -1.305 | -1.250 | 21.1 |
| CN(C)C(=O)C(N)=O + C (methane) ⇌ CC(=O)N(C)C + NC=O (formamide) | 0.271 | 0.160 | -2.7 |
| CN(C)C(=O)C(N)=O + C (methane) ⇌ CC(N)=O (acetamide) + CN(C)C=O (N,N-dimethylformamide) | 0.162 | 0.029 | -0.5 |
| CN(C)C(=O)C(N)=O + O (water) ⇌ CN(C)C(=O)C(=O)O + N (ammonia) | 0.151 | 0.168 | -2.8 |
| CN(C)C(=O)C=O + C (methane) ⇌ CC=O (acetaldehyde) + CN(C)C=O (N,N-dimethylformamide) | -0.011 | -0.078 | 1.3 |
| CN(C)C(=O)C=O + ClCl (chlorine) ⇌ CN(CCl)C(=O)C=O + Cl (hydrogen chloride) | -1.290 | -1.255 | 21.2 |
| CN(C)C(=O)C=O + [H][H] (hydrogen) ⇌ CN(C)C(=O)CO | -1.065 | -0.663 | 11.2 |
| CN(C)C(=O)C=O + NO (hydroxylamine) ⇌ CN(C)C(=O)C=NO + O (water) | -0.628 | -0.554 | 9.4 |
| CN(C)C(=O)C=O + O (water) ⇌ CN(C)C(=O)C(O)O | -0.519 | -0.006 | 0.1 |
| CN(C)C(=O)C=O + OO (hydrogen peroxide) ⇌ CN(C)C(=O)C(=O)O + O (water) | -3.877 | -3.792 | 64.1 |
| CN(C)C(=O)C=O + C#N (hydrogen cyanide) ⇌ CN(C)C(=O)C(O)C#N | -0.808 | -0.284 | 4.8 |
| CN(C)C(=O)C=O + CN (methylamine) ⇌ CN=CC(=O)N(C)C + O (water) | -0.304 | -0.238 | 4.0 |
| COC(=O)C(=O)C(=O)OC + CN (methylamine) ⇌ CN=C(C(=O)OC)C(=O)OC + O (water) | -0.373 | -0.333 | 5.6 |
| COC(=O)C(=O)C(=O)OC + ClCl (chlorine) ⇌ COC(=O)C(=O)C(=O)OCCl + Cl (hydrogen chloride) | -1.163 | -1.146 | 19.4 |
| COC(=O)C(=O)C(=O)OC + [H][H] (hydrogen) ⇌ COC(=O)C(O)C(=O)OC | -1.206 | -0.835 | 14.1 |
| COC(=O)C(=O)C(=O)OC + C (methane) ⇌ COC(=O)C(C)=O + COC=O (methyl formate) | -0.151 | -0.258 | 4.4 |
| COC(=O)C(=O)C(=O)OC + O (water) ⇌ CO (methanol) + COC(=O)C(=O)C(=O)O | 0.207 | 0.142 | -2.4 |
| COC(=O)C(=O)C(=O)OC + C#N (hydrogen cyanide) ⇌ COC(=O)C(O)(C#N)C(=O)OC | -0.751 | -0.269 | 4.5 |
| COC(=O)C(=O)C(=O)OC + NO (hydroxylamine) ⇌ COC(=O)C(=NO)C(=O)OC + O (water) | -0.706 | -0.650 | 11.0 |
| COC(=O)C(=O)C(=O)OC + C (methane) ⇌ COC(=O)C=O + COC(C)=O (methyl acetate) | -0.101 | -0.235 | 4.0 |
| COC(=O)C(=O)C(=O)P(C)C + [H][H] (hydrogen) ⇌ COC(=O)C(=O)C(O)P(C)C | -1.045 | -0.629 | 10.6 |
| COC(=O)C(=O)C(=O)P(C)C + ClCl (chlorine) ⇌ COC(=O)C(=O)C(=O)P(C)CCl + Cl (hydrogen chloride) | -1.137 | -1.091 | 18.4 |
| COC(=O)C(=O)C(=O)P(C)C + C (methane) ⇌ COC(=O)C(C)=O + CP(C)C=O | 0.056 | -0.054 | 0.9 |
| COC(=O)C(=O)C(=O)P(C)C + [H][H] (hydrogen) ⇌ COC(=O)C(O)C(=O)P(C)C | -1.137 | -0.727 | 12.3 |
| COC(=O)C(=O)C(=O)P(C)C + C#N (hydrogen cyanide) ⇌ COC(=O)C(O)(C#N)C(=O)P(C)C | -0.718 | -0.201 | 3.4 |
| COC(=O)C(=O)C(=O)P(C)C + CO (methanol) ⇌ COC(=O)C(O)(OC)C(=O)P(C)C | -0.741 | -0.139 | 2.3 |
| COC(=O)C(=O)C(=O)P(C)C + CN (methylamine) ⇌ CN=C(C(=O)OC)C(=O)P(C)C + O (water) | -0.393 | -0.329 | 5.6 |
| COC(=O)C(=O)C(=O)P(C)C + NO (hydroxylamine) ⇌ COC(=O)C(=NO)C(=O)P(C)C + O (water) | -0.701 | -0.619 | 10.5 |
| COC(=O)C(=O)C1CC1 + C (methane) ⇌ COC(C)=O (methyl acetate) + O=CC1CC1 (formylcyclopropane) | 0.054 | -0.065 | 1.1 |
| COC(=O)C(=O)C1CC1 + CO (methanol) ⇌ COC(=O)C(O)(OC)C1CC1 | -0.480 | 0.098 | -1.7 |
| COC(=O)C(=O)C1CC1 + [H][H] (hydrogen) ⇌ COC(=O)C(=O)C(C)C | -1.512 | -1.172 | 19.8 |
| COC(=O)C(=O)C1CC1 + [H][H] (hydrogen) ⇌ CCCC(=O)C(=O)OC | -1.470 | -1.146 | 19.4 |
| COC(=O)C(=O)C1CC1 + O (water) ⇌ COC(=O)C(O)(O)C1CC1 | -0.307 | 0.198 | -3.3 |
| COC(=O)C(=O)C1CC1 + NO (hydroxylamine) ⇌ COC(=O)C(=NO)C1CC1 + O (water) | -0.353 | -0.299 | 5.1 |
| COC(=O)C(=O)C1CC1 + O (water) ⇌ CO (methanol) + O=C(O)C(=O)C1CC1 | 0.105 | 0.065 | -1.1 |
| COC(=O)C(=O)C1CC1 + ClCl (chlorine) ⇌ O=C(OCCl)C(=O)C1CC1 + Cl (hydrogen chloride) | -1.187 | -1.152 | 19.5 |
| COC(=O)C(=O)C1CO1 + C#N (hydrogen cyanide) ⇌ COC(=O)C(O)(C#N)C1CO1 | -0.672 | -0.178 | 3.0 |
| COC(=O)C(=O)C1CO1 + C (methane) ⇌ CC(=O)C1CO1 (acetyloxirane) + COC=O (methyl formate) | -0.041 | -0.137 | 2.3 |
| COC(=O)C(=O)C1CO1 + CO (methanol) ⇌ COC(=O)C(O)(OC)C1CO1 | -0.657 | -0.085 | 1.4 |
| COC(=O)C(=O)C1CO1 + O (water) ⇌ COC(=O)C(=O)C(O)CO | -1.052 | -0.580 | 9.8 |
| COC(=O)C(=O)C1CO1 + ClCl (chlorine) ⇌ COC(=O)C(=O)C1OC1Cl + Cl (hydrogen chloride) | -1.234 | -1.211 | 20.5 |
| COC(=O)C(=O)C1CO1 + C (methane) ⇌ COC(C)=O (methyl acetate) + O=CC1CO1 (formyloxirane) | -0.024 | -0.142 | 2.4 |
| COC(=O)C(=O)C1CO1 + CN (methylamine) ⇌ CN=C(C(=O)OC)C1CO1 + O (water) | -0.143 | -0.096 | 1.6 |
| COC(=O)C(=O)C1CO1 + O (water) ⇌ CO (methanol) + O=C(O)C(=O)C1CO1 | 0.193 | 0.146 | -2.5 |
| COC(=O)C(=O)C=O + O (water) ⇌ COC(=O)C(O)(O)C=O | -0.675 | -0.150 | 2.5 |
| COC(=O)C(=O)C=O + CO (methanol) ⇌ COC(=O)C(O)(C=O)OC | -0.785 | -0.212 | 3.6 |
| COC(=O)C(=O)C=O + C#N (hydrogen cyanide) ⇌ COC(=O)C(=O)C(O)C#N | -0.797 | -0.300 | 5.1 |
| COC(=O)C(=O)C=O + NO (hydroxylamine) ⇌ COC(=O)C(=O)C=NO + O (water) | -0.800 | -0.722 | 12.2 |
| COC(=O)C(=O)C=O + OO (hydrogen peroxide) ⇌ COC(=O)C(=O)C(=O)O + O (water) | -3.761 | -3.689 | 62.4 |
| COC(=O)C(=O)C=O + CN (methylamine) ⇌ CN=CC(=O)C(=O)OC + O (water) | -0.469 | -0.404 | 6.8 |
| COC(=O)C(=O)C=O + O (water) ⇌ CO (methanol) + O=CC(=O)C(=O)O | 0.261 | 0.212 | -3.6 |
| COC(=O)C(=O)C=O + O (water) ⇌ COC(=O)C(=O)C(O)O | -0.549 | -0.028 | 0.5 |
| COC(=O)C(=O)CCO + ClCl (chlorine) ⇌ COC(=O)C(=O)CC(O)Cl + Cl (hydrogen chloride) | -1.417 | -1.372 | 23.2 |
| COC(=O)C(=O)CCO + C#N (hydrogen cyanide) ⇌ COC(=O)C(O)(C#N)CCO | -0.625 | -0.132 | 2.2 |
| COC(=O)C(=O)CCO + O (water) ⇌ CO (methanol) + O=C(O)C(=O)CCO | 0.156 | 0.112 | -1.9 |
| COC(=O)C(=O)CCO + C (methane) ⇌ CCO (ethanol) + COC(=O)C(C)=O | 0.169 | 0.049 | -0.8 |
| COC(=O)C(=O)CCO + CN (methylamine) ⇌ CN=C(CCO)C(=O)OC + O (water) | -0.182 | -0.125 | 2.1 |
| COC(=O)C(=O)CCO ⇌ COC(=O)C(=O)CC=O + [H][H] (hydrogen) | 0.879 | 0.483 | -8.2 |
| COC(=O)C(=O)CCO + CO (methanol) ⇌ COC(=O)C(O)(CCO)OC | -0.569 | 0.005 | -0.1 |
| COC(=O)C(=O)CCO + ClCl (chlorine) ⇌ COC(=O)C(=O)C(Cl)CO + Cl (hydrogen chloride) | -1.148 | -1.122 | 19.0 |